Electron affinities of radicals (calculated, gas phase, 298.15 K, machine-learned potential, ±0.6 kcal/mol)

radical: anion, electron affinity (kcal/mol)
OCN1C=C[N]C=C1: OCN1C=C[N-]C=C1, 19.6
N#Cc1ccc2c(c1)[N]C=C2F: N#Cc1ccc2c(F)c[n-]c2c1, 71.5
C=CC[N]C(=O)C(CNC(C)=O)OC(C)=O: C=CC[N-]C(=O)C(CNC(C)=O)OC(C)=O, 79.9
C=CCNC(=O)[C](CNC(C)=O)OC(C)=O: C=CCNC(=O)[C-](CNC(C)=O)OC(C)=O, 46.0
C=CCNC(=O)C(C[N]C(C)=O)OC(C)=O: C=CCNC(=O)C(C[N-]C(C)=O)OC(C)=O, 82.2
[CH2]C(=O)NCC(OC(C)=O)C(=O)NCC=C: C=CCNC(=O)C(CNC([CH2-])=O)OC(C)=O, 52.8
[CH2]C(=O)OC(CNC(C)=O)C(=O)NCC=C: C=CCNC(=O)C(CNC(C)=O)OC([CH2-])=O, 58.1